Torsional profiles, computed (isolated molecules, the rest relaxed at each angle, atoms numbered as in the SMILES, hydrogens last, ±0.1 kcal/mol):

**O=C1OCC[C@@H]1C(F)(F)F**

C5-C6-C7-F8 angle (degrees)  relative energy (kcal/mol)
0                            3.8
30                           2.2
60                           0.0
90                           1.7
120                          3.8
150                          2.2
180                          0.0
210                          1.6
240                          3.8
270                          2.3
300                          0.0
330                          1.5

**CC(=C=O)c1ccco1**

C1-C2-C5-C6 angle (degrees)  relative energy (kcal/mol)
0                            0.0
30                           1.1
60                           3.0
90                           2.8
120                          1.8
150                          1.4
180                          1.6
210                          1.4
240                          1.8
270                          2.8
300                          3.0
330                          1.1

**C[C@@H](Cl)C(=O)O**

C1-C2-C4-O5 angle (degrees)  relative energy (kcal/mol)
0                            0.2
30                           1.1
60                           1.2
90                           0.7
120                          0.4
150                          0.9
180                          2.0
210                          1.8
240                          1.0
270                          0.8
300                          0.7
330                          0.1

**FC(F)(F)c1ccc(C2C=CC=C2)cc1**

F1-C2-C5-C6 angle (degrees)  relative energy (kcal/mol)
0                            0.1
30                           0.0
60                           0.0
90                           0.0
120                          0.1
150                          0.0
180                          0.0
210                          0.0
240                          0.1
270                          0.0
300                          0.0
330                          0.0

**CO/C=C/c1ccc(Cl)cc1**

C1-O2-C3-C4 angle (degrees)  relative energy (kcal/mol)
0                            0.0
30                           1.8
60                           5.2
90                           5.5
120                          3.5
150                          2.1
180                          2.0
210                          2.1
240                          3.5
270                          5.5
300                          5.2
330                          1.8